Conformers, calculated (gas phase, atoms numbered as in the SMILES, hydrogens last, ±0.1 kcal/mol)

C=C(C)c1ccc(CC(C)=O)o1

conformer  shape                                                   relative energy (kcal/mol)
1          C1-C2-C4-C5 -180°; C6-C7-C8-C9 116°; C7-C8-C9-C10 -39°  0.00
2          C1-C2-C4-C5 -178°; C6-C7-C8-C9 -90°; C7-C8-C9-C10 -44°  0.14
3          C1-C2-C4-C5 180°; C6-C7-C8-C9 90°; C7-C8-C9-C10 66°     0.32
4          C1-C2-C4-C5 0°; C6-C7-C8-C9 -116°; C7-C8-C9-C10 42°     1.65

CC[C@@](N)(O)C[C@@H]1CO1

conformer  shape                                                                                                                        relative energy (kcal/mol)
1          C1-C2-C3-N4 -63°; C2-C3-N4-H15 174°; C2-C3-O5-H17 163°; C2-C3-C6-C7 171°; C3-C6-C7-C8 125°; hydrogen bond O5-H···O9 2.03 Å   0.00
2          C1-C2-C3-N4 58°; C2-C3-N4-H15 171°; C2-C3-O5-H17 165°; C2-C3-C6-C7 172°; C3-C6-C7-C8 126°; hydrogen bond O5-H···O9 2.03 Å    0.27
3          C1-C2-C3-N4 61°; C2-C3-N4-H15 172°; C2-C3-O5-H17 -47°; C2-C3-C6-C7 -58°; C3-C6-C7-C8 152°                                    1.18
4          C1-C2-C3-N4 -180°; C2-C3-N4-H15 -51°; C2-C3-O5-H17 162°; C2-C3-C6-C7 176°; C3-C6-C7-C8 134°; hydrogen bond O5-H···O9 2.01 Å  1.66
5          C1-C2-C3-N4 63°; C2-C3-N4-H15 177°; C2-C3-O5-H17 36°; C2-C3-C6-C7 -62°; C3-C6-C7-C8 148°                                     1.76

COc1ccc([C@@H]2CC[C@H]2O)cc1

conformer  shape                                                     relative energy (kcal/mol)
1          C1-O2-C3-C4 1°; C5-C6-C7-C8 -132°; C9-C10-O11-H25 -179°   0.00
2          C1-O2-C3-C4 179°; C5-C6-C7-C8 152°; C9-C10-O11-H25 -80°   0.55
3          C1-O2-C3-C4 -179°; C5-C6-C7-C8 -31°; C9-C10-O11-H25 -78°  0.60
4          C1-O2-C3-C4 0°; C5-C6-C7-C8 48°; C9-C10-O11-H25 -85°      0.86
5          C1-O2-C3-C4 179°; C5-C6-C7-C8 -161°; C9-C10-O11-H25 46°   4.27

COC(=O)[C@H]1CC[C@@H](O)CC1

conformer  shape                                                                                     relative energy (kcal/mol)
1          C1-O2-C3-O4 1°; O2-C3-C5-C6 67°; C7-C8-O9-H21 178°; C3 on C5 equatorial; O9 on C8 axial   0.00
2          C1-O2-C3-O4 0°; O2-C3-C5-C6 48°; C7-C8-O9-H21 174°; C3 on C5 axial; O9 on C8 equatorial   0.03
3          C1-O2-C3-O4 0°; O2-C3-C5-C6 51°; C7-C8-O9-H21 69°; C3 on C5 axial; O9 on C8 equatorial    0.09
4          C1-O2-C3-O4 0°; O2-C3-C5-C6 -62°; C7-C8-O9-H21 -58°; C3 on C5 equatorial; O9 on C8 axial  0.63
5          C1-O2-C3-O4 -1°; O2-C3-C5-C6 167°; C7-C8-O9-H21 -49°                                      5.02

OB(O)/C=C\c1cccc(C(F)(F)F)c1

conformer  shape                                                                                           relative energy (kcal/mol)
1          H16-O1-B2-O3 -180°; O1-B2-O3-H17 0°; O1-B2-C4-C5 -18°; C4-C5-C6-C7 -45°; C9-C10-C11-F12 79°     0.00
2          H16-O1-B2-O3 -1°; O1-B2-O3-H17 180°; O1-B2-C4-C5 -166°; C4-C5-C6-C7 -136°; C9-C10-C11-F12 -24°  0.14
3          H16-O1-B2-O3 -179°; O1-B2-O3-H17 1°; O1-B2-C4-C5 -22°; C4-C5-C6-C7 138°; C9-C10-C11-F12 95°     0.17

C#CN1CC(CC)C1

conformer  shape             relative energy (kcal/mol)
1          C4-C5-C6-C7 68°   0.00
2          C4-C5-C6-C7 173°  0.09
3          C4-C5-C6-C7 50°   1.02
4          C4-C5-C6-C7 -53°  1.42

19
C#CN1CC(CC)C1 conformer 1, 0.00 kcal/mol
C -3.59 0.13 1.61
C -2.68 -0.20 0.88
N -1.68 -0.58 0.07
C -0.32 -0.84 0.61
C 0.27 -0.26 -0.70
C 1.45 0.67 -0.58
C 2.70 -0.05 -0.11
C -1.13 0.35 -0.95
H -4.41 0.38 2.23
H -0.09 -0.21 1.47
H -0.13 -1.88 0.84
H 0.47 -1.06 -1.41
H 1.63 1.15 -1.55
H 1.20 1.48 0.11
H 2.54 -0.51 0.86
H 3.54 0.63 -0.02
H 2.98 -0.84 -0.81
H -1.19 1.39 -0.63
H -1.57 0.24 -1.93

19
C#CN1CC(CC)C1 conformer 2, 0.09 kcal/mol
C -3.06 0.25 -2.55
C -2.23 0.22 -1.66
N -1.33 0.18 -0.67
C -0.45 1.34 -0.39
C 0.68 0.35 -0.02
C 0.83 0.12 1.47
C 1.82 -0.99 1.79
C -0.16 -0.73 -0.74
H -3.81 0.27 -3.30
H -0.23 1.92 -1.29
H -0.82 1.99 0.40
H 1.64 0.56 -0.48
H -0.15 -0.11 1.89
H 1.16 1.05 1.94
H 2.81 -0.75 1.40
H 1.51 -1.93 1.34
H 1.91 -1.15 2.86
H -0.31 -1.68 -0.22
H 0.16 -0.92 -1.77

19
C#CN1CC(CC)C1 conformer 3, 1.02 kcal/mol
C -0.40 2.60 -2.66
C -0.23 1.77 -1.80
N -0.03 0.85 -0.84
C -0.38 -0.58 -1.06
C -0.81 -0.67 0.43
C 0.19 -1.34 1.36
C 1.62 -0.82 1.27
C -0.80 0.88 0.43
H -0.51 3.33 -3.41
H -1.21 -0.70 -1.75
H 0.47 -1.19 -1.37
H -1.79 -1.10 0.57
H -0.18 -1.21 2.39
H 0.17 -2.41 1.17
H 2.03 -0.97 0.27
H 1.68 0.24 1.49
H 2.25 -1.35 1.97
H -0.28 1.38 1.24
H -1.79 1.31 0.30

19
C#CN1CC(CC)C1 conformer 4, 1.42 kcal/mol
C 2.19 -2.48 1.59
C 1.14 -2.02 1.20
N -0.03 -1.52 0.78
C -0.23 -1.15 -0.64
C -1.12 0.02 -0.17
C -1.03 1.37 -0.85
C 0.37 1.96 -0.96
C -0.49 -0.19 1.23
H 3.10 -2.91 1.93
H 0.70 -0.82 -1.11
H -0.69 -1.93 -1.24
H -2.16 -0.31 -0.15
H -1.45 1.27 -1.86
H -1.67 2.07 -0.32
H 0.82 2.12 0.03
H 0.34 2.93 -1.46
H 1.04 1.32 -1.52
H 0.34 0.48 1.42
H -1.16 -0.21 2.09